Calculated proton affinities (isolated molecules, 298.15 K, machine-learned potential, ±0.5 kcal/mol)

OCc1ccccc1C1CC1:

ion formed	atom	proton affinity (kcal/mol)
[OH2+]Cc1ccccc1C1CC1	O	198.9

OCc1ccccc1CO:

ion formed	atom	proton affinity (kcal/mol)
OCc1ccccc1C[OH2+]	O	209.6

OCc1ccccc1Cc1ccccc1:

ion formed	atom	proton affinity (kcal/mol)
[OH2+]Cc1ccccc1Cc1ccccc1	O	204.8

OCc1ccccc1Cl:

ion formed	atom	proton affinity (kcal/mol)
[OH2+]Cc1ccccc1Cl	O	193.1

OCc1ccccc1F:

ion formed	atom	proton affinity (kcal/mol)
[OH2+]Cc1ccccc1F	O	191.1

OCc1ccccc1S:

ion formed	atom	proton affinity (kcal/mol)
[OH2+]Cc1ccccc1S	O	196.8
OCc1ccccc1[SH2+]	S	196.3